**Reaction thermochemistry, calculated (gas phase, 298.15 K, ±0.03 eV)**

| reaction | reaction enthalpy (eV) | Gibbs energy of reaction (eV) |
| --- | --- | --- |
| NCC1CCC(O)CC1 + C = CC1CCC(O)CC1 + CN | 0.182 | 0.103 |
| NCC1CCC(O)CC1 = NCC1CC=CCC1 + O | 0.461 | -0.035 |
| CC(C)(C)C1CC1=O + C#N = CC(C)(C)C1CC1(O)C#N | -1.094 | -0.586 |
| CC(C)(C)C1CC1=O + CO = COC1(O)CC1C(C)(C)C | -0.868 | -0.287 |
| NC(=O)C=C=CCF + Cl = NC(=O)CC(Cl)=CCF | -1.054 | -0.572 |
| NC(=O)C=C=CCF + C=CC=C = NC(=O)C=C1CC=CCC1CF | -2.241 | -1.569 |
| CN(C)C(=O)CS(C)=O + ClCl = CN(CCl)C(=O)CS(C)=O + Cl | -1.374 | -1.331 |
| CN(C)C(=O)CS(C)=O + ClCl = CN(C)C(=O)CS(=O)CCl + Cl | -1.029 | -1.008 |
| COC(=O)c1ccsc1 + O[N+](=O)[O-] = COC(=O)c1ccsc1[N+](=O)[O-] + O | -0.833 | -0.774 |
| COC(=O)c1ccsc1 + ClCl = O=C(OCCl)c1ccsc1 + Cl | -1.163 | -1.143 |
| CC(C)CC[N+](C)(C)[O-] + ClCl = CC(C)CC[N+](C)([O-])CCl + Cl | -1.285 | -1.248 |
| CC(C)CC[N+](C)(C)[O-] + C = CC + CCCC[N+](C)(C)[O-] | 0.183 | 0.123 |
| CC=CCC(=O)N=[N+]=[N-] + C#C = CC=CCC(=O)n1ccnn1 | -2.614 | -2.055 |
| CC=CCC(=O)N=[N+]=[N-] = CC=CCN=C=O + N#N | -2.334 | -2.813 |
| Nc1ccco1 + ClCl = Nc1cc(Cl)co1 + Cl | -1.153 | -1.136 |
| Nc1ccco1 + O[N+](=O)[O-] = Nc1occc1[N+](=O)[O-] + O | -1.506 | -1.425 |